Geometry, calculated (gas phase, Å, at the energy minimum)

17
C4H9FN2O
H 1.178 2.581 0.880
C 0.369 -0.322 -0.511
H -0.260 1.647 -0.952
N 0.396 -0.989 -1.602
N 0.831 1.633 0.906
H 0.290 -2.164 0.529
O 0.651 -0.145 -2.702
F -1.783 0.273 1.359
H -2.040 -1.391 0.268
H 0.660 -0.764 1.552
C 0.052 -1.118 0.721
H -0.036 1.649 1.425
H -1.624 -1.627 1.986
C 0.590 1.166 -0.455
H 1.465 1.390 -1.065
H 0.676 -0.770 -3.429
C -1.414 -1.047 1.089
SMILES: NC/C(CCF)=N\O

18
C4H10N2O2
H -0.410 1.708 -1.496
N 0.332 1.750 0.521
C -0.553 -0.211 -0.586
H 0.970 -1.545 -1.244
H 0.186 -1.541 1.699
H 0.846 2.615 0.410
C 0.225 -1.483 -0.449
C 0.936 -1.573 0.903
C 0.157 1.102 -0.788
H -3.361 0.752 -0.414
H 1.456 0.278 1.167
H -0.462 -2.324 -0.544
H -0.580 1.993 0.889
O 1.915 -0.575 1.088
H 1.145 0.906 -1.199
N -1.821 -0.298 -0.439
O -2.431 0.976 -0.484
H 1.450 -2.530 0.967
SMILES: NC/C(CCO)=N\O

18
C4H7F3N2O2
N -2.441 -0.496 -1.622
H -1.923 0.620 0.056
C -0.279 -0.655 -0.357
H -2.814 -1.279 -1.103
O 0.483 1.321 0.709
F 1.578 1.474 2.639
H -2.001 -0.902 -2.437
O 0.914 -2.501 -0.185
F 0.960 3.238 1.567
H 0.826 -3.401 -0.507
C 0.808 -0.058 0.485
H 1.767 -0.139 -0.026
F 2.587 2.032 0.831
N -0.240 -1.882 -0.703
H 0.879 -0.585 1.436
C 1.389 1.999 1.424
C -1.444 0.185 -0.822
H -1.048 1.031 -1.385
SMILES: NC/C(COC(F)(F)F)=N/O

15
C3H8N2OS
H 1.461 0.536 1.191
N -0.182 0.722 -1.401
N 1.725 -1.371 0.413
C 1.395 0.040 0.221
C -1.125 -0.337 0.606
H -0.732 -1.084 1.290
S -1.786 1.000 1.649
O -1.549 0.824 -1.725
H 2.046 0.572 -0.477
H -2.237 1.744 0.633
H 2.597 -1.465 0.914
H 1.849 -1.822 -0.484
C -0.017 0.163 -0.263
H -1.927 -0.769 0.017
H -1.518 1.247 -2.585
SMILES: NC/C(CS)=N/O

15
C3H8N2OS
H -2.060 -0.984 -0.744
C -1.702 -0.050 -0.311
H -2.241 0.778 -0.763
H 2.054 0.107 0.905
S -2.112 -0.178 1.459
C -0.232 0.096 -0.524
H 0.126 -1.915 0.068
H 1.379 -1.218 -0.954
N 0.140 1.218 -1.012
H -1.696 1.052 1.780
C 0.708 -1.014 -0.121
O 1.542 1.271 -1.143
H 1.673 2.130 -1.549
N 1.516 -0.735 1.062
H 0.905 -0.559 1.849
SMILES: NC/C(CS)=N\O

11
C2H5FN2O
H -1.000 0.303 1.744
H 1.097 -1.460 0.721
C 0.640 -0.478 0.851
N -0.581 -0.608 1.614
H -1.255 -1.147 1.088
H -1.355 1.314 -2.483
H 1.360 0.120 1.410
F 1.648 0.229 -1.180
C 0.501 0.136 -0.509
O -0.455 1.059 -2.271
N -0.601 0.531 -0.986
SMILES: NC/C(F)=N/O